Tautomers (computed, isolated molecules, 298.15 K, ±0.02 eV):

tautomer A	tautomer B	ΔH (A to B) (eV)	ΔG (A to B) (eV)	B at equilibrium (%)
CCCOC(=O)CN(C)C	CCCOC(O)=CN(C)C	0.954	0.964	<1
NCC(=O)Nc1cccc(C(F)(F)F)c1	N=CC(O)Nc1cccc(C(F)(F)F)c1	0.944	0.951	<1
NCC(=O)Nc1cccc(C(F)(F)F)c1	NC=C(O)Nc1cccc(C(F)(F)F)c1	1.024	1.012	<1
NCC(=O)Nc1cccc(C(F)(F)F)c1	NCC(O)=Nc1cccc(C(F)(F)F)c1	0.552	0.553	<1
O=C(O)N1CCCCC1=O	O=C(O)N1CCCC=C1O	0.823	0.816	<1
CC(CBr)OC(=O)CC(F)(F)F	CC(CBr)OC(O)=CC(F)(F)F	1.012	1.010	<1
C=CC(CC(N)=O)=NC	C=CC(C=C(N)O)=NC	0.331	0.368	<1
C=CC(CC(N)=O)=NC	C=CC(CC(=N)O)=NC	0.544	0.554	<1
C=CC(CC(N)=O)=NC	C=CC(=CC(=N)O)NC	0.541	0.551	<1
C=CC(CC(N)=O)=NC	C=CC(=CC(N)=O)NC	-0.134	-0.134	>99
O=C1NCC1c1ccncc1	OC1=C(c2ccncc2)CN1	1.085	1.082	<1
O=C1NCC1c1ccncc1	O=C1NCC1=C1C=CNC=C1	0.662	0.653	<1
O=C1NCC1c1ccncc1	OC1=NCC1=C1C=CNC=C1	1.355	1.343	<1
O=C1NCC1c1ccncc1	OC1=NCC1c1ccncc1	0.673	0.684	<1